Deprotonation enthalpies (calculated, isolated molecules, 298.15 K, from a machine-learned potential, ±0.5 kcal/mol)

COC(=O)CC(C)(C)CO

ion formed	atom	deprotonation enthalpy (kcal/mol)
COC(=O)[CH-]C(C)(C)CO	C	365.9
COC(=O)CC(C)(C)C[O-]	O	370.6

CCOc1ncc(C=CC(=O)Nc2ccc3nsnc3c2)cc1O

ion formed	atom	deprotonation enthalpy (kcal/mol)
CCOc1ncc(C=CC(=O)[N-]c2ccc3nsnc3c2)cc1O	N	334.2
CCOc1ncc(C=CC(=O)Nc2ccc3nsnc3c2)cc1[O-]	O	336.5

C=CCC(=O)CCO

ion formed	atom	deprotonation enthalpy (kcal/mol)
C=C[CH-]C(=O)CCO	C	351.1
C=CCC(=O)[CH-]CO	C	355.2
C=CCC(=O)CC[O-]	O	365.0

N#CCC(=O)C(=O)CC(F)F

ion formed	atom	deprotonation enthalpy (kcal/mol)
N#C[CH-]C(=O)C(=O)CC(F)F	C	319.5
N#CCC(=O)C(=O)[CH-]C(F)F	C	326.8

CC(=O)NCCC(C)CN

ion formed	atom	deprotonation enthalpy (kcal/mol)
CC(=O)[N-]CCC(C)CN	N	355.9
[CH2-]C(=O)NCCC(C)CN	C	373.6